**Computed conformers of NS(=O)(=O)[C@@H]1CCN[C@H]1NCc1ccsc1 (isolated molecules, atoms numbered as in the SMILES, hydrogens last, ±0.4 kJ/mol)**

conformer  shape                                                                                               ΔE (kJ/mol)
1          H17-N1-S2-O3 10°; N1-S2-C5-C6 172°; N8-C9-N10-C11 -83°; C9-N10-C11-C12 -72°; N10-C11-C12-C13 -80°   0.00
2          H17-N1-S2-O3 131°; N1-S2-C5-C6 -179°; N8-C9-N10-C11 -62°; C9-N10-C11-C12 -59°; N10-C11-C12-C13 86°  1.14
3          H17-N1-S2-O3 -116°; N1-S2-C5-C6 172°; N8-C9-N10-C11 -84°; C9-N10-C11-C12 -72°; N10-C11-C12-C13 85°  1.27
4          H17-N1-S2-O3 0°; N1-S2-C5-C6 -68°; N8-C9-N10-C11 -71°; C9-N10-C11-C12 -55°; N10-C11-C12-C13 -63°    2.42
5          H17-N1-S2-O3 3°; N1-S2-C5-C6 -62°; N8-C9-N10-C11 -66°; C9-N10-C11-C12 -174°; N10-C11-C12-C13 102°   7.27